Computed reaction enthalpies from bond strengths (gas phase, 298.15 K, bond dissociation enthalpies in kJ/mol, machine-learned potential, ±1.9 kJ/mol)

CC1CCCC1 + OO -> O + CC1CCCC1O
Broken: H-C in CC1CCCC1 404.0, O-O in OO 209.5
Formed: H-O in O 496.4, C-O in CC1CCCC1O 389.8
ΔH = 613.5 - 886.2 = -272.7 kJ/mol